# Bond lengths and angles, calculated (isolated molecules, atoms numbered as in the SMILES, hydrogens last)

## CO[C@@]12[C@@H](CCCC[C@]1(C#N)OC)CCO[C@H]2CCO

bond: length (Å)
C1-O2: 1.419
O2-C3: 1.432
C3-C4: 1.548
C4-C5: 1.537
C5-C6: 1.529
C6-C7: 1.535
C7-C8: 1.524
C8-C9: 1.543
C9-C10: 1.486
C10#N11: 1.157
C9-O12: 1.422
O12-C13: 1.418
C4-C14: 1.533
C14-C15: 1.511
C15-O16: 1.418
O16-C17: 1.423
C17-C18: 1.530
C18-C19: 1.516
C19-O20: 1.422
C9-C3: 1.564
C17-C3: 1.554

angle: value (degrees)
C1-O2-C3: 121.0
O2-C3-C4: 100.8
O2-C3-C9: 106.5
O2-C3-C17: 109.1
C4-C3-C9: 113.0
C4-C3-C17: 114.0
C9-C3-C17: 112.5
C3-C4-C5: 119.2
C3-C4-C14: 108.1
C5-C4-C14: 111.8
C4-C5-C6: 113.2
C5-C6-C7: 115.2
C6-C7-C8: 115.2
C7-C8-C9: 117.9

## CO[C@@]12[C@H](CCCC[C@@]1(C#N)OC)CCO[C@H]2CCO

bond: length (Å)
C1-O2: 1.415
O2-C3: 1.409
C3-C4: 1.538
C4-C5: 1.531
C5-C6: 1.524
C6-C7: 1.523
C7-C8: 1.530
C8-C9: 1.552
C9-C10: 1.489
C10#N11: 1.157
C9-O12: 1.413
O12-C13: 1.420
C4-C14: 1.529
C14-C15: 1.515
C15-O16: 1.427
O16-C17: 1.427
C17-C18: 1.530
C18-C19: 1.524
C19-O20: 1.415
C9-C3: 1.591
C17-C3: 1.553

angle: value (degrees)
C1-O2-C3: 118.0
O2-C3-C4: 104.2
O2-C3-C9: 109.4
O2-C3-C17: 109.7
C4-C3-C9: 113.0
C4-C3-C17: 108.3
C9-C3-C17: 111.9
C3-C4-C5: 114.4
C3-C4-C14: 107.8
C5-C4-C14: 111.8
C4-C5-C6: 111.9
C5-C6-C7: 114.5
C6-C7-C8: 116.5
C7-C8-C9: 114.4